**Geometry, calculated (isolated molecules, Å, at the energy minimum)**

25
C6H14FN3O
C -0.65 -2.06 -0.79
C 0.81 -2.40 -1.02
H -1.22 -2.22 -1.71
H -0.77 0.06 -1.06
O -0.44 -1.14 1.81
H 1.37 -2.19 -0.10
C 0.28 1.94 0.22
H 0.90 -3.48 -1.21
H 1.22 1.39 0.13
H 0.99 -1.88 -2.99
N 1.36 -1.58 -2.10
H -1.05 2.73 -1.12
F -0.48 2.78 2.90
H 2.37 -1.69 -2.15
H 0.77 1.20 2.81
N -0.31 2.04 -1.12
N -0.83 -0.69 -0.38
H -0.90 0.84 3.29
H 0.38 2.34 -1.79
H -1.06 -2.71 -0.02
C -0.63 -0.33 0.91
C -0.65 1.17 1.17
C -0.28 1.42 2.62
H -1.67 1.54 1.02
H 0.50 2.91 0.66
SMILES: NCCNC(=O)[C@H](CN)CF

20
C5H7F3N2O3
F 3.16 -2.08 -0.68
F 2.13 -2.80 1.07
N -3.11 1.33 0.41
H 2.56 0.31 0.19
O -2.94 0.31 1.05
F 3.90 -1.60 1.28
H 0.08 -1.49 0.15
C 1.95 -0.50 0.58
N -1.28 0.54 -1.01
C 2.79 -1.75 0.56
H 0.92 -0.92 -1.28
H -2.97 1.56 -1.66
H -1.80 2.51 -0.70
H -1.59 -0.37 -1.32
C -0.15 0.58 -0.22
H 1.71 -0.27 1.61
O -3.91 2.21 0.65
C -2.26 1.54 -0.84
O 0.14 1.57 0.42
C 0.68 -0.67 -0.24
SMILES: O=C(CCC(F)(F)F)NC[N+](=O)[O-]

30
C10H17NO2
C -0.83 0.15 0.26
H 0.09 -2.63 2.21
H -2.29 -1.75 -2.99
H 1.91 1.76 1.62
C 1.67 3.12 -0.11
H -0.08 -1.77 -3.31
O -1.40 0.12 -2.07
C -0.56 -1.79 1.98
H -0.17 -2.25 -0.45
H -1.59 -2.05 1.78
C 2.13 1.87 0.57
H 1.14 3.85 0.48
H -0.51 2.08 1.13
C 0.97 1.82 -0.38
H 3.07 1.44 0.26
C -0.29 -0.50 2.70
C -0.55 -2.39 -2.55
O -1.90 -2.62 -2.86
C -0.43 1.62 0.14
H -1.14 2.12 -0.52
H 1.08 -0.68 0.99
H 0.53 -0.47 3.41
C 0.03 -0.62 1.24
H -1.15 0.10 2.98
H -1.86 0.12 0.63
H -0.06 -3.35 -2.50
H 2.30 3.53 -0.89
H 1.16 1.38 -1.35
C -0.89 -0.47 -1.13
N -0.38 -1.72 -1.28
SMILES: O=C(NCO)[C@H](CC1CC1)C1CC1

21
C5H11NO3S
H 0.27 2.00 -2.36
H 2.97 1.23 1.57
H -1.08 -2.65 -0.16
H -1.28 1.10 -0.98
C -0.25 -0.79 -0.83
H -2.18 -1.01 0.91
H -1.79 -2.04 -1.66
S 1.02 2.26 2.41
N 1.45 0.32 0.51
H 1.66 0.78 -0.36
H 1.99 0.07 2.49
H -0.04 1.52 2.77
O -2.50 -1.16 0.01
O 0.52 1.13 -2.04
C -1.42 -1.75 -0.67
C 1.96 0.86 1.74
H 0.53 -1.28 -1.41
C -0.67 0.46 -1.61
C 0.32 -0.43 0.53
H -1.26 0.15 -2.47
O -0.21 -0.78 1.58
SMILES: O=C(NCS)C(CO)CO

29
C11H14BrNO2
C 1.88 -1.99 1.25
H 1.44 1.26 -0.39
H 2.83 -1.67 1.66
Br -2.72 2.21 -2.14
H 0.87 3.09 0.67
C 0.58 -3.59 0.01
H 0.80 -0.29 2.02
O -0.59 1.78 1.23
C 1.37 2.20 -0.95
H -2.27 0.06 -0.78
O 1.45 3.30 -0.07
C -1.71 -0.76 1.11
C -0.56 -2.82 0.21
H -1.22 3.40 -0.57
H 0.52 -4.51 -0.55
C -1.19 1.45 0.22
H 2.24 2.25 -1.61
H 0.15 3.03 -2.52
H 0.05 1.28 -2.37
H -1.51 -3.14 -0.19
C -1.16 2.39 -0.97
C 0.11 2.21 -1.80
C -0.49 -1.63 0.94
H -1.68 -0.26 2.07
N -1.80 0.26 0.09
H 2.69 -3.77 0.37
H -2.61 -1.37 1.06
C 1.80 -3.17 0.53
C 0.74 -1.22 1.46
SMILES: O=C(NCc1ccccc1)[C@H](Br)CCO